Enthalpies of isomers of C8H14BrN3O2 (calculated, isolated molecules, 298.15 K, ±1 kJ/mol):

isomer: relative enthalpy (kJ/mol)
CN1C[C@H]2NC[C@H]([N+](=O)[O-])C[C@@H]2[C@@H]1Br: 11
CN1C[C@H]2NC[C@@H]([N+](=O)[O-])C[C@H]2[C@H]1Br: 8
CN1C[C@H]2NC[C@H]([N+](=O)[O-])C[C@H]2[C@@H]1Br: 2
CN1C[C@H]2NC[C@H]([N+](=O)[O-])C[C@H]2[C@H]1Br: 0